# Computed conformers (gas phase, atoms numbered as in the SMILES, hydrogens last, machine-learned potential, ±0.004 eV)

## CSCc1cc([N+](=O)[O-])ccn1

conformer: shape | relative energy (eV)
1: C1-S2-C3-C4 -64°; S2-C3-C4-C5 -75°; C5-C6-N7-O8 -2° | 0.000
2: C1-S2-C3-C4 69°; S2-C3-C4-C5 -95°; C5-C6-N7-O8 -177° | 0.039
3: C1-S2-C3-C4 177°; S2-C3-C4-C5 -70°; C5-C6-N7-O8 179° | 0.075

## CSCc1ccc(CO)cc1C(=O)[C@H](C=O)c1cn[nH]n1

1: C1-S2-C3-C4 -63°; S2-C3-C4-C5 112°; C6-C7-C8-O9 -163°; C7-C8-O9-H31 60°; C10-C11-C12-O13 133° | 0.000
2: C1-S2-C3-C4 64°; S2-C3-C4-C5 -113°; C6-C7-C8-O9 -159°; C7-C8-O9-H31 61°; C10-C11-C12-O13 -138° | 0.034
3: C1-S2-C3-C4 59°; S2-C3-C4-C5 -116°; C6-C7-C8-O9 -136°; C7-C8-O9-H31 60°; C10-C11-C12-O13 -135° | 0.049
4: C1-S2-C3-C4 -68°; S2-C3-C4-C5 -79°; C6-C7-C8-O9 150°; C7-C8-O9-H31 167°; C10-C11-C12-O13 -143° | 0.057
5: C1-S2-C3-C4 58°; S2-C3-C4-C5 -118°; C6-C7-C8-O9 150°; C7-C8-O9-H31 174°; C10-C11-C12-O13 -124° | 0.097

## CSCc1ccc(P(C)C)nc1

1: C1-S2-C3-C4 -62°; S2-C3-C4-C5 -67°; C6-C7-P8-C9 -130° | 0.000
2: C1-S2-C3-C4 63°; S2-C3-C4-C5 -105°; C6-C7-P8-C9 -126° | 0.015
3: C1-S2-C3-C4 -61°; S2-C3-C4-C5 111°; C6-C7-P8-C9 -131° | 0.015
4: C1-S2-C3-C4 -61°; S2-C3-C4-C5 109°; C6-C7-P8-C9 -64° | 0.049
5: C1-S2-C3-C4 179°; S2-C3-C4-C5 -86°; C6-C7-P8-C9 -134° | 0.053

## CSCc1ccc2c(c1)C[C@H](CO)N2

1: C1-S2-C3-C4 -60°; S2-C3-C4-C5 110°; C10-C11-C12-O13 -60°; C11-C12-O13-H28 -45° | 0.000
2: C1-S2-C3-C4 60°; S2-C3-C4-C5 -112°; C10-C11-C12-O13 -60°; C11-C12-O13-H28 -46° | 0.001
3: C1-S2-C3-C4 61°; S2-C3-C4-C5 -109°; C10-C11-C12-O13 -172°; C11-C12-O13-H28 174° | 0.036
4: C1-S2-C3-C4 -59°; S2-C3-C4-C5 112°; C10-C11-C12-O13 -172°; C11-C12-O13-H28 174° | 0.036
5: C1-S2-C3-C4 -60°; S2-C3-C4-C5 -70°; C10-C11-C12-O13 -174°; C11-C12-O13-H28 72° | 0.061

## CSCc1ccccn1

1: C1-S2-C3-C4 -62°; S2-C3-C4-C5 -74° | 0.000
2: C1-S2-C3-C4 66°; S2-C3-C4-C5 -99° | 0.052
3: C1-S2-C3-C4 178°; S2-C3-C4-C5 -66° | 0.078

## CSCc1ccncc1N[C@H]1N[C@](N)([C@@H](C)NO)[C@H](CO)O1

1: C1-S2-C3-C4 -56°; S2-C3-C4-C5 112°; C8-C9-N10-C11 -14°; C9-N10-C11-N12 78°; N12-C13-N14-H34 -49°; hydrogen bond N12-H···O21 2.27 Å | 0.000
2: C1-S2-C3-C4 168°; S2-C3-C4-C5 105°; C8-C9-N10-C11 -1°; C9-N10-C11-N12 175°; N12-C13-N14-H34 171°; hydrogen bond O21-H···O22 2.22 Å | 0.208
3: C1-S2-C3-C4 51°; S2-C3-C4-C5 -115°; C8-C9-N10-C11 21°; C9-N10-C11-N12 164°; N12-C13-N14-H34 55°; hydrogen bond O18-H···N14 2.10 Å | 0.259
4: C1-S2-C3-C4 52°; S2-C3-C4-C5 -114°; C8-C9-N10-C11 -4°; C9-N10-C11-N12 -61°; N12-C13-N14-H34 -38°; hydrogen bond O21-H···O22 2.22 Å | 0.303
5: C1-S2-C3-C4 57°; S2-C3-C4-C5 -113°; C8-C9-N10-C11 2°; C9-N10-C11-N12 68°; N12-C13-N14-H34 58°; hydrogen bond O18-H···N14 2.28 Å | 0.335